## Reaction thermochemistry (computed, isolated molecules, 298.15 K, ±0.03 eV)

{"reaction": "CC(=O)NCCl + water (O) ⇌ acetic acid (CC(=O)O) + NCCl", "type": "hydrolysis of the C(=O)-N bond", "delta_h_ev": -0.001}
{"reaction": "CC(=O)NCCl + methane (C) ⇌ ethane (CC) + O=CNCCl", "type": "exchange of groups with methane", "delta_h_ev": 0.388}
{"reaction": "CP(C)(=O)C1CCCC(Cl)C1 + water (O) ⇌ CP(C)(=O)C1CCCC(O)C1 + hydrogen chloride (Cl)", "type": "exchange of chlorine for hydroxyl", "delta_h_ev": 0.267}
{"reaction": "CP(C)(=O)C1CCCC(Cl)C1 + chlorine (ClCl) ⇌ CP(C)(=O)C1(Cl)CCCC(Cl)C1 + hydrogen chloride (Cl)", "type": "chlorination of a saturated carbon", "delta_h_ev": -1.345}
{"reaction": "CN(C)c1cc([N+](=O)[O-])on1 + chlorine (ClCl) ⇌ CN(C)c1noc([N+](=O)[O-])c1Cl + hydrogen chloride (Cl)", "type": "chlorination of the aromatic ring", "delta_h_ev": -0.904}
{"reaction": "CN(C)c1cc([N+](=O)[O-])on1 + chlorine (ClCl) ⇌ CN(CCl)c1cc([N+](=O)[O-])on1 + hydrogen chloride (Cl)", "type": "chlorination of a saturated carbon", "delta_h_ev": -1.357}
{"reaction": "OCCC1OCOO1 + methane (C) ⇌ CC1OCOO1 + ethanol (CCO)", "type": "exchange of groups with methane", "delta_h_ev": 0.132}
{"reaction": "OCCC1OCOO1 + methane (C) ⇌ CCC1OCOO1 + methanol (CO)", "type": "exchange of groups with methane", "delta_h_ev": 0.272}